**Reaction thermochemistry, computed (isolated molecules, 298.15 K, ±3 kJ/mol)**

reaction	reaction enthalpy (kJ/mol)	ΔG (kJ/mol)
CC(c1nnn(CBr)n1)C(C)(C)C + C (methane) -> CC(C)C (isobutane) + CC(C)c1nnn(CBr)n1	15.6	4.8